Calculated effects of one substituent (gas phase, 298.15 K, ±0.6 kcal/mol):

**Bond dissociation enthalpy**

substituent,molecule,product,bond dissociation enthalpy (kcal/mol)
ethynyl,C#CCNC(=O)c1cccc(OC(C)=O)c1,C#C[CH2] + CC(=O)Oc1cccc(C([NH])=O)c1,81.7
cyano,CC(=O)Oc1cccc(C(=O)NCC#N)c1,CC(=O)Oc1cccc(C([NH])=O)c1 + [CH2]C#N,84.2
methylthio,CSCNC(=O)c1cccc(OC(C)=O)c1,[CH2]SC + CC(=O)Oc1cccc(C([NH])=O)c1,88.5
dimethylamino,CC(=O)Oc1cccc(C(=O)NCN(C)C)c1,CC(=O)Oc1cccc(C([NH])=O)c1 + [CH2]N(C)C,89.7
mercapto,CC(=O)Oc1cccc(C(=O)NCS)c1,CC(=O)Oc1cccc(C([NH])=O)c1 + [CH2]S,89.8
acetyl,CC(=O)CNC(=O)c1cccc(OC(C)=O)c1,[CH2]C(C)=O + CC(=O)Oc1cccc(C([NH])=O)c1,90.7
methoxycarbonyl,COC(=O)CNC(=O)c1cccc(OC(C)=O)c1,[CH2]C(=O)OC + CC(=O)Oc1cccc(C([NH])=O)c1,91.4
acetamido,CC(=O)NCNC(=O)c1cccc(OC(C)=O)c1,[CH2]NC(C)=O + CC(=O)Oc1cccc(C([NH])=O)c1,92.6
cyclopropyl,CC(=O)Oc1cccc(C(=O)NCC2CC2)c1,CC(=O)Oc1cccc(C([NH])=O)c1 + [CH2]C1CC1,92.8
carbamoyl,CC(=O)Oc1cccc(C(=O)NCC(N)=O)c1,CC(=O)Oc1cccc(C([NH])=O)c1 + [CH2]C(N)=O,93.4
H,CNC(=O)c1cccc(OC(C)=O)c1,[CH3] + CC(=O)Oc1cccc(C([NH])=O)c1,93.5
chloro,CC(=O)Oc1cccc(C(=O)NCCl)c1,CC(=O)Oc1cccc(C([NH])=O)c1 + [CH2]Cl,93.7
methoxy,COCNC(=O)c1cccc(OC(C)=O)c1,[CH2]OC + CC(=O)Oc1cccc(C([NH])=O)c1,94.8
ethyl,CCCNC(=O)c1cccc(OC(C)=O)c1,[CH2]CC + CC(=O)Oc1cccc(C([NH])=O)c1,95.5
isopropyl,CC(=O)Oc1cccc(C(=O)NCC(C)C)c1,CC(=O)Oc1cccc(C([NH])=O)c1 + [CH2]C(C)C,95.9
nitro,CC(=O)Oc1cccc(C(=O)NC[N+](=O)[O-])c1,CC(=O)Oc1cccc(C([NH])=O)c1 + [CH2][N+](=O)[O-],96.0
trifluoromethyl,CC(=O)Oc1cccc(C(=O)NCC(F)(F)F)c1,CC(=O)Oc1cccc(C([NH])=O)c1 + [CH2]C(F)(F)F,96.2
tert-butyl,CC(=O)Oc1cccc(C(=O)NCC(C)(C)C)c1,CC(=O)Oc1cccc(C([NH])=O)c1 + [CH2]C(C)(C)C,96.8
acetoxy,CC(=O)OCNC(=O)c1cccc(OC(C)=O)c1,[CH2]OC(C)=O + CC(=O)Oc1cccc(C([NH])=O)c1,98.1
methylsulfonyl,CC(=O)Oc1cccc(C(=O)NCS(C)(=O)=O)c1,CC(=O)Oc1cccc(C([NH])=O)c1 + [CH2]S(C)(=O)=O,98.5

substituent,molecule,product,bond dissociation enthalpy (kcal/mol)
tert-butyl,CC(C)(C)c1cccc(C(=O)NCS)c1,CC(C)(C)c1cccc(C(=O)N[CH]S)c1 + [H],91.6
dimethylamino,CN(C)c1cccc(C(=O)NCS)c1,CN(C)c1cccc(C(=O)N[CH]S)c1 + [H],91.7
vinyl,C=Cc1cccc(C(=O)NCS)c1,C=Cc1cccc(C(=O)N[CH]S)c1 + [H],91.8
methoxycarbonyl,COC(=O)c1cccc(C(=O)NCS)c1,COC(=O)c1cccc(C(=O)N[CH]S)c1 + [H],91.8
methoxy,COc1cccc(C(=O)NCS)c1,COc1cccc(C(=O)N[CH]S)c1 + [H],91.8
hydroxy,O=C(NCS)c1cccc(O)c1,O=C(N[CH]S)c1cccc(O)c1 + [H],91.8
cyclopropyl,O=C(NCS)c1cccc(C2CC2)c1,O=C(N[CH]S)c1cccc(C2CC2)c1 + [H],91.8
methylthio,CSc1cccc(C(=O)NCS)c1,CSc1cccc(C(=O)N[CH]S)c1 + [H],91.8
phenyl,O=C(NCS)c1cccc(-c2ccccc2)c1,O=C(N[CH]S)c1cccc(-c2ccccc2)c1 + [H],91.8
isopropyl,CC(C)c1cccc(C(=O)NCS)c1,CC(C)c1cccc(C(=O)N[CH]S)c1 + [H],91.9
acetoxy,CC(=O)Oc1cccc(C(=O)NCS)c1,CC(=O)Oc1cccc(C(=O)N[CH]S)c1 + [H],91.9
carboxy,O=C(O)c1cccc(C(=O)NCS)c1,O=C(O)c1cccc(C(=O)N[CH]S)c1 + [H],91.9
hydroxymethyl,O=C(NCS)c1cccc(CO)c1,O=C(N[CH]S)c1cccc(CO)c1 + [H],91.9
methylsulfonyl,CS(=O)(=O)c1cccc(C(=O)NCS)c1,CS(=O)(=O)c1cccc(C(=O)N[CH]S)c1 + [H],92.0
acetamido,CC(=O)Nc1cccc(C(=O)NCS)c1,CC(=O)Nc1cccc(C(=O)N[CH]S)c1 + [H],92.0
chloro,O=C(NCS)c1cccc(Cl)c1,O=C(N[CH]S)c1cccc(Cl)c1 + [H],92.1
acetyl,CC(=O)c1cccc(C(=O)NCS)c1,CC(=O)c1cccc(C(=O)N[CH]S)c1 + [H],92.1
mercapto,O=C(NCS)c1cccc(S)c1,O=C(N[CH]S)c1cccc(S)c1 + [H],92.2
bromo,O=C(NCS)c1cccc(Br)c1,O=C(N[CH]S)c1cccc(Br)c1 + [H],92.2
formyl,O=Cc1cccc(C(=O)NCS)c1,O=Cc1cccc(C(=O)N[CH]S)c1 + [H],92.4

**Hydrogenation of the C#C bond to C=C with [H][H]**

substituent,molecule,product,reaction enthalpy (kcal/mol)
cyano,CC(C)CC#CCC#N,CC(C)CC=CCC#N,-41.9
chloro,CC(C)CC#CCCl,CC(C)CC=CCCl,-41.4
acetoxy,CC(=O)OCC#CCC(C)C,CC(=O)OCC=CCC(C)C,-41.3
bromo,CC(C)CC#CCBr,CC(C)CC=CCBr,-41.2
mercapto,CC(C)CC#CCS,CC(C)CC=CCS,-40.6
trifluoromethyl,CC(C)CC#CCC(F)(F)F,CC(C)CC=CCC(F)(F)F,-40.4
methoxy,COCC#CCC(C)C,COCC=CCC(C)C,-40.0
carboxy,CC(C)CC#CCC(=O)O,CC(C)CC=CCC(=O)O,-40.0
acetamido,CC(=O)NCC#CCC(C)C,CC(=O)NCC=CCC(C)C,-40.0
methylthio,CSCC#CCC(C)C,CSCC=CCC(C)C,-40.0
methoxycarbonyl,COC(=O)CC#CCC(C)C,COC(=O)CC=CCC(C)C,-39.8
dimethylamino,CC(C)CC#CCN(C)C,CC(C)CC=CCN(C)C,-39.1
amino,CC(C)CC#CCN,CC(C)CC=CCN,-39.0
acetyl,CC(=O)CC#CCC(C)C,CC(=O)CC=CCC(C)C,-38.7
vinyl,C=CCC#CCC(C)C,C=CCC=CCC(C)C,-38.3
H,CC#CCC(C)C,CC=CCC(C)C,-38.0
ethyl,CCCC#CCC(C)C,CCCC=CCC(C)C,-37.9
cyclopropyl,CC(C)CC#CCC1CC1,CC(C)CC=CCC1CC1,-37.9
carbamoyl,CC(C)CC#CCC(N)=O,CC(C)CC=CCC(N)=O,-37.8
tert-butyl,CC(C)CC#CCC(C)(C)C,CC(C)CC=CCC(C)(C)C,-37.3